Distorted molecules, calculated positions (Å), relaxed positions (Å), forces (eV/Å, ±0.009) and work on the way back, half of force times distance (eV). Atoms in the order of the SMILES, hydrogens last

NCCSSC[N+](=O)[O-]

atom x y z x0 y0 z0 Fx Fy Fz work
N1 -0.134 -1.307 0.880 -0.131 -1.278 0.935 0.792 1.995 2.030 0.086
C2 -1.220 -1.668 0.038 -1.223 -1.669 0.048 -0.715 0.705 0.503 0.003
C3 -1.122 -0.963 -1.267 -1.118 -0.955 -1.288 0.397 0.402 -0.563 0.008
S4 -1.251 0.841 -1.088 -1.232 0.859 -1.107 0.287 0.353 -0.107 0.007
S5 0.603 1.518 -1.639 0.610 1.530 -1.621 -0.416 -0.024 0.058 -0.001
C6 1.588 1.300 -0.154 1.605 1.292 -0.137 -0.474 -1.386 0.182 0.003
N7 1.151 2.169 0.943 1.177 2.212 0.957 1.728 3.636 -0.115 0.100
O8 0.458 1.765 1.823 0.444 1.742 1.818 -1.377 -1.569 1.048 0.025
O9 1.575 3.357 0.941 1.561 3.367 0.909 -0.302 -1.592 -0.659 0.005
H10 -0.316 -0.382 1.349 -0.315 -0.366 1.339 0.270 -1.063 -0.855 -0.004
H11 -0.046 -1.928 1.673 -0.063 -1.926 1.708 -0.018 -0.292 -0.134 -0.002
H12 -2.209 -1.529 0.488 -2.214 -1.488 0.477 -0.049 0.183 -0.056 0.004
H13 -1.119 -2.690 -0.124 -1.145 -2.741 -0.141 -0.007 -1.956 -0.580 0.055
H14 -0.157 -1.148 -1.759 -0.166 -1.167 -1.769 -0.346 -0.072 0.123 0.002
H15 -1.935 -1.258 -1.903 -1.928 -1.257 -1.950 -0.314 -0.167 -0.484 0.010
H16 2.592 1.579 -0.404 2.621 1.570 -0.404 0.474 0.175 -0.101 0.006
H17 1.509 0.254 0.213 1.516 0.275 0.232 0.070 0.672 -0.286 0.005

Sum of the work: 0.311 eV. Energy above the relaxed shape: 0.307 eV

NC/C=C/C=C/c1ccc([N+](=O)[O-])cc1

atom x y z x0 y0 z0 Fx Fy Fz work
N1 -2.873 2.769 4.072 -2.873 2.769 4.072 0.020 0.001 -0.008 0.000
C2 -1.697 3.154 3.290 -1.697 3.154 3.290 -0.027 0.020 0.011 0.000
C3 -1.096 1.945 2.655 -1.096 1.945 2.655 0.018 -0.026 -0.031 0.000
C4 -0.863 1.825 1.339 -0.863 1.825 1.339 -0.005 0.023 0.018 0.000
C5 -0.270 0.649 0.738 -0.270 0.649 0.738 -0.011 -0.016 0.065 0.000
C6 -0.034 0.536 -0.581 -0.034 0.536 -0.581 0.012 0.001 -0.052 0.000
C7 0.563 -0.613 -1.259 0.563 -0.613 -1.259 -0.005 -0.006 0.007 0.000
C8 0.872 -1.812 -0.601 0.872 -1.812 -0.601 0.010 0.004 0.001 0.000
C9 1.445 -2.872 -1.281 1.445 -2.872 -1.281 -0.026 0.012 0.047 0.000
C10 1.708 -2.733 -2.637 1.708 -2.733 -2.637 0.175 -0.480 0.082 0.000
N11 2.316 -3.853 -3.361 2.316 -3.853 -3.361 0.825 -3.068 1.679 0.000
O12 2.534 -3.706 -4.555 2.534 -3.706 -4.555 -0.019 -0.441 0.829 0.000
O13 2.595 -4.969 -2.663 2.570 -4.867 -2.727 -0.996 4.013 -2.551 0.299
C14 1.412 -1.568 -3.326 1.412 -1.568 -3.326 0.018 -0.027 -0.057 0.000
C15 0.839 -0.516 -2.628 0.839 -0.516 -2.628 0.007 -0.009 -0.010 0.000
H16 -3.241 3.566 4.573 -3.241 3.566 4.573 0.001 -0.002 -0.001 0.000
H17 -3.604 2.440 3.457 -3.604 2.440 3.457 -0.007 0.001 -0.004 0.000
H18 -0.976 3.589 3.985 -0.976 3.589 3.985 0.003 0.000 0.006 0.000
H19 -1.897 3.906 2.519 -1.897 3.906 2.519 0.000 -0.009 0.002 0.000
H20 -0.857 1.123 3.322 -0.857 1.123 3.322 -0.001 0.011 -0.006 0.000
H21 -1.119 2.646 0.676 -1.119 2.646 0.676 0.002 -0.015 0.008 0.000
H22 -0.013 -0.158 1.414 -0.013 -0.158 1.414 -0.005 0.008 -0.014 0.000
H23 -0.294 1.372 -1.221 -0.294 1.372 -1.221 0.002 0.004 -0.001 0.000
H24 0.660 -1.923 0.453 0.660 -1.923 0.453 0.003 -0.005 -0.009 0.000
H25 1.686 -3.799 -0.786 1.686 -3.799 -0.786 0.013 -0.015 -0.010 0.000
H26 1.629 -1.500 -4.380 1.629 -1.500 -4.380 -0.007 0.022 0.001 0.000
H27 0.601 0.400 -3.150 0.601 0.400 -3.150 0.002 -0.001 -0.003 0.000

Sum of the work: 0.299 eV. Energy above the relaxed shape: 0.349 eV